Vibrations, computed (isolated molecules, harmonic):

**CCOCOCc1ccco1, C8H12O3**

Vibrational wavenumbers, cm⁻¹: 17, 38, 58, 80, 119, 182, 238, 268, 319, 330, 371, 442, 611, 633, 657, 751, 785, 823, 828, 869, 880, 900, 939, 978, 999, 1035, 1051, 1096, 1111, 1135, 1160, 1185, 1192, 1215, 1240, 1259, 1299, 1306, 1329, 1401, 1408, 1430, 1434, 1445, 1493, 1508, 1511, 1514, 1538, 1549, 1653, 3003, 3021, 3024, 3050, 3063, 3077, 3082, 3130, 3136, 3258, 3269, 3292
Zero-point energy: 121.5 kcal/mol
Entropy at 298.15 K (vibrations below 60 cm^-1 counted as 60): 443.3 J/(mol K)
Rotational constants (GHz): 2.442, 0.523, 0.453

**CNC(=O)CC(C)(C)C, C7H15NO**

Vibrational wavenumbers, cm⁻¹: 32, 49, 73, 129, 195, 225, 260, 275, 288, 303, 314, 354, 387, 395, 433, 462, 636, 738, 800, 892, 920, 948, 954, 957, 966, 1053, 1060, 1104, 1155, 1163, 1204, 1234, 1280, 1286, 1320, 1364, 1402, 1407, 1432, 1458, 1482, 1485, 1487, 1490, 1492, 1510, 1514, 1519, 1523, 1558, 1738, 3020, 3023, 3030, 3034, 3050, 3092, 3094, 3099, 3100, 3104, 3108, 3118, 3136, 3153, 3680
Zero-point energy: 135.2 kcal/mol
Entropy at 298.15 K (vibrations below 60 cm^-1 counted as 60): 436.3 J/(mol K)
Rotational constants (GHz): 2.983, 0.951, 0.882

**CCc1ccc(S(=O)(=O)[C@@H]2CN[C@@H]3C[C@]23CN)c2ccoc12, C16H20N2O3S**

Vibrational wavenumbers, cm⁻¹: 32, 40, 47, 61, 102, 107, 142, 153, 177, 179, 200, 210, 223, 255, 263, 268, 292, 298, 300, 329, 358, 389, 401, 416, 470, 487, 528, 548, 556, 587, 597, 620, 626, 653, 686, 703, 725, 769, 795, 805, 816, 834, 844, 884, 889, 895, 900, 909, 938, 948, 963, 974, 980, 987, 1025, 1037, 1042, 1056, 1062, 1064, 1075, 1093, 1105, 1120, 1140, 1157, 1164, 1170, 1176, 1215, 1221, 1256, 1260, 1266, 1272, 1310, 1313, 1332, 1350, 1356, 1358, 1366, 1374, 1393, 1407, 1414, 1426, 1444, 1462, 1494, 1497, 1504, 1506, 1514, 1519, 1524, 1577, 1626, 1656, 1664, 2968, 3023, 3043, 3050, 3058, 3072, 3094, 3123, 3128, 3142, 3146, 3182, 3189, 3207, 3233, 3275, 3293, 3492, 3512, 3581
Zero-point energy: 217.8 kcal/mol
Entropy at 298.15 K (vibrations below 60 cm^-1 counted as 60): 598.0 J/(mol K)
Rotational constants (GHz): 0.438, 0.202, 0.186

**CSC/C=C\c1cccc(F)c1, C10H11FS**

Vibrational wavenumbers, cm⁻¹: 25, 42, 89, 106, 150, 188, 220, 253, 272, 294, 416, 430, 463, 508, 524, 571, 661, 699, 712, 746, 756, 791, 813, 886, 904, 916, 939, 979, 992, 994, 1004, 1019, 1039, 1098, 1158, 1176, 1192, 1249, 1272, 1286, 1316, 1336, 1356, 1422, 1462, 1472, 1478, 1490, 1526, 1632, 1658, 1689, 3041, 3066, 3126, 3130, 3147, 3148, 3171, 3190, 3198, 3205, 3220
Zero-point energy: 114.8 kcal/mol
Entropy at 298.15 K (vibrations below 60 cm^-1 counted as 60): 453.2 J/(mol K)
Rotational constants (GHz): 1.473, 0.423, 0.394

**COCC(=O)/C=C(/O)c1ccc([N+](=O)[O-])cc1, C11H11NO5**

Vibrational wavenumbers, cm⁻¹: 17, 31, 45, 52, 69, 95, 119, 140, 168, 177, 231, 243, 276, 286, 328, 408, 417, 428, 482, 504, 519, 545, 594, 603, 629, 660, 680, 708, 772, 779, 847, 851, 870, 880, 956, 986, 996, 1021, 1026, 1036, 1107, 1124, 1133, 1156, 1189, 1200, 1207, 1239, 1240, 1264, 1305, 1329, 1344, 1386, 1394, 1435, 1466, 1477, 1496, 1501, 1519, 1537, 1585, 1634, 1656, 1664, 1740, 2995, 3004, 3038, 3063, 3147, 3180, 3213, 3227, 3239, 3242, 3801
Zero-point energy: 132.9 kcal/mol
Entropy at 298.15 K (vibrations below 60 cm^-1 counted as 60): 543.2 J/(mol K)
Rotational constants (GHz): 1.247, 0.187, 0.169

**NCC(=O)/C=C(/O)Cc1ccccc1, C11H13NO2**

Vibrational wavenumbers, cm⁻¹: 15, 36, 46, 54, 86, 136, 145, 199, 234, 261, 324, 348, 390, 411, 475, 484, 506, 514, 561, 628, 657, 716, 724, 761, 847, 852, 865, 867, 910, 916, 936, 945, 972, 992, 1010, 1019, 1050, 1087, 1100, 1166, 1170, 1174, 1190, 1200, 1229, 1261, 1298, 1329, 1337, 1363, 1374, 1396, 1440, 1466, 1484, 1488, 1533, 1631, 1653, 1678, 1681, 1744, 3033, 3043, 3074, 3143, 3167, 3177, 3177, 3190, 3199, 3210, 3503, 3576, 3749
Zero-point energy: 139.5 kcal/mol
Entropy at 298.15 K (vibrations below 60 cm^-1 counted as 60): 493.7 J/(mol K)
Rotational constants (GHz): 1.829, 0.291, 0.274